Calculated bond strengths of CCOC(=O)C(N)C(C)(C)C (gas phase, 298.15 K, some bonds left out, ±2 kJ/mol)

bond	radicals formed	bond dissociation enthalpy (kJ/mol)
C-C	CCOC(=O)[CH]N + C[C](C)C (tert-butyl radical)	281.8
C-N	CCOC(=O)[CH]C(C)(C)C + [NH2] (amino radical)	337.6
C-H	CCOC(=O)[C](N)C(C)(C)C + [H] (hydrogen atom)	340.9
C-C	CCO[C]=O + CC(C)(C)[CH]N	359.9
C-C	CCOC(=O)C(N)[C](C)C + [CH3] (methyl radical)	364.6
C-C	[CH3] (methyl radical) + [CH2]OC(=O)C(N)C(C)(C)C	377.6
C-H	C[CH]OC(=O)C(N)C(C)(C)C + [H] (hydrogen atom)	408.7
C-O	CC[O] + CC(C)(C)C(N)[C]=O	415.4
N-H	CCOC(=O)C([NH])C(C)(C)C + [H] (hydrogen atom)	422.0
C-H	[CH2]C(C)(C)C(N)C(=O)OCC + [H] (hydrogen atom)	427.3
C-H	[CH2]COC(=O)C(N)C(C)(C)C + [H] (hydrogen atom)	429.6